Computed proton affinities (isolated molecules, 298.15 K, ±0.02 eV):

**CSCOC(=O)c1cccc(CN)c1**

ion formed: atom; proton affinity (eV)
CSCOC(=O)c1cccc(C[NH3+])c1: N; 9.529
CSCOC(=[OH+])c1cccc(CN)c1: O; 9.066
C[SH+]COC(=O)c1cccc(CN)c1: S; 8.696
CSC[OH+]C(=O)c1cccc(CN)c1: O; 8.194

**CSCOC(=O)c1cccc(Cl)c1**

CSCOC(=[OH+])c1cccc(Cl)c1: O; 8.831
C[SH+]COC(=O)c1cccc(Cl)c1: S; 8.416
CSC[OH+]C(=O)c1cccc(Cl)c1: O; 7.925

**CSCOC(=O)c1cccc(O)c1**

CSCOC(=[OH+])c1cccc(O)c1: O; 8.967
C[SH+]COC(=O)c1cccc(O)c1: S; 8.646
CSC[OH+]C(=O)c1cccc(O)c1: O; 8.020
CSCOC(=O)c1cccc([OH2+])c1: O; 7.627

**CSCOC(=O)c1cccc(S(C)(=O)=O)c1**

CSCOC(=[OH+])c1cccc(S(C)(=O)=O)c1: O; 8.759
CSCOC(=O)c1cccc(S(C)(=O)=[OH+])c1: O; 8.580
C[SH+]COC(=O)c1cccc(S(C)(=O)=O)c1: S; 8.453
CSC[OH+]C(=O)c1cccc(S(C)(=O)=O)c1: O; 7.874

**CSCOC(=O)c1cccc(S)c1**

CSCOC(=[OH+])c1cccc(S)c1: O; 8.846
C[SH+]COC(=O)c1cccc(S)c1: S; 8.675
CSCOC(=O)c1cccc([SH2+])c1: S; 8.125
CSC[OH+]C(=O)c1cccc(S)c1: O; 8.034

**CSCOC(=O)c1cccc([N+](=O)[O-])c1**

C[SH+]COC(=O)c1cccc([N+](=O)[O-])c1: S; 8.537
CSCOC(=[OH+])c1cccc([N+](=O)[O-])c1: O; 8.503